**Computed bonds broken and formed (isolated molecules, 298.15 K, bond dissociation enthalpies in kJ/mol, ±2 kJ/mol)**

NC(=O)C1CC(CO)CO1 + [H][H] -> NC(=O)C1CCCO1 + CO
Broken: C-C in NC(=O)C1CC(CO)CO1 357.4, H-H in [H][H] 435.4
Formed: C-H in NC(=O)C1CCCO1 413.4, C-H in CO 401.6
ΔH = 792.8 - 815.0 = -22.2 kJ/mol

FC(F)(F)CC(=S)C(F)(F)F + [H][H] -> F + FC(F)C(=S)CC(F)(F)F
Broken: F-C in FC(F)(F)CC(=S)C(F)(F)F 425.3, H-H in [H][H] 435.4
Formed: F-H in F 570.3, C-H in FC(F)C(=S)CC(F)(F)F 334.6
ΔH = 860.7 - 904.9 = -44.2 kJ/mol

CC(=O)OC(=O)CC(=O)C(F)F + C -> CC(=O)CC(=O)OC(C)=O + FCF
Broken: C-C in CC(=O)OC(=O)CC(=O)C(F)F 342.9, C-H in C 438.0
Formed: C-C in CC(=O)CC(=O)OC(C)=O 360.9, C-H in FCF 425.1
ΔH = 780.9 - 786.0 = -5.1 kJ/mol

CC(C)c1coc(F)n1 + ClCl -> Cl + CC(C)c1nc(F)oc1Cl
Broken: H-C in CC(C)c1coc(F)n1 511.7, Cl-Cl in ClCl 242.0
Formed: H-Cl in Cl 431.1, C-Cl in CC(C)c1nc(F)oc1Cl 428.1
ΔH = 753.7 - 859.2 = -105.5 kJ/mol

O=C(CO)Cc1ccccc1 + OO -> O=C(CO)CO + Oc1ccccc1
Broken: C-C in O=C(CO)Cc1ccccc1 403.8, O-O in OO 209.5
Formed: C-O in O=C(CO)CO 370.6, C-O in Oc1ccccc1 465.9
ΔH = 613.3 - 836.5 = -223.2 kJ/mol